## Reaction enthalpies from bond strengths, computed (isolated molecules, 298.15 K, bond dissociation enthalpies in kJ/mol, machine-learned potential, ±2 kJ/mol)

C#Cc1cccc(OCC2CC2)c1 + O → C#Cc1cccc(O)c1 + OCC1CC1: ΔH 16.2 kJ/mol
  broken: C-O in C#Cc1cccc(OCC2CC2)c1 425.8, O-H in O 496.4
  formed: C-O in C#Cc1cccc(O)c1 466.7, O-H in OCC1CC1 439.3